Reaction enthalpies from bond strengths, computed (isolated molecules, 298.15 K, bond dissociation enthalpies in kcal/mol, from a machine-learned potential, ±0.6 kcal/mol)

O=[N+]([O-])c1ccc(-c2cccnc2)cc1 (3-(4-nitrophenyl)pyridine) + CCl (chloromethane) -> C (methane) + O=[N+]([O-])c1ccc(-c2ccc(Cl)nc2)cc1
Broken: H-C in O=[N+]([O-])c1ccc(-c2cccnc2)cc1 (3-(4-nitrophenyl)pyridine) 107.9, C-Cl in CCl (chloromethane) 83.6
Formed: H-C in C (methane) 104.7, C-Cl in O=[N+]([O-])c1ccc(-c2ccc(Cl)nc2)cc1 93.1
ΔH = 191.5 - 197.8 = -6.3 kcal/mol

O=[N+]([O-])c1ccc(-c2cccnc2S)cc1 + N (ammonia) -> Nc1cccnc1S + O=[N+]([O-])c1ccccc1 (nitrobenzene)
Broken: C-C in O=[N+]([O-])c1ccc(-c2cccnc2S)cc1 118.3, N-H in N (ammonia) 107.2
Formed: C-N in Nc1cccnc1S 105.3, C-H in O=[N+]([O-])c1ccccc1 (nitrobenzene) 113.4
ΔH = 225.5 - 218.7 = 6.8 kcal/mol

O=[N+]([O-])c1cccnc1Br + Br (hydrogen bromide) -> O=[N+]([O-])c1ccc(Br)nc1Br + [H][H] (hydrogen)
Broken: C-H in O=[N+]([O-])c1cccnc1Br 109.0, Br-H in Br (hydrogen bromide) 87.2
Formed: C-Br in O=[N+]([O-])c1ccc(Br)nc1Br 77.5, H-H in [H][H] (hydrogen) 104.1
ΔH = 196.2 - 181.6 = 14.6 kcal/mol

O=[N+]([O-])c1cccnc1O + O (water) -> O=[N+]([O-])c1cccnc1OO + [H][H] (hydrogen)
Broken: O-H in O=[N+]([O-])c1cccnc1O 102.9, O-H in O (water) 118.6
Formed: O-O in O=[N+]([O-])c1cccnc1OO 32.1, H-H in [H][H] (hydrogen) 104.1
ΔH = 221.5 - 136.2 = 85.3 kcal/mol